# Computed geometry and vibrations (gas phase, Å, at the energy minimum)

## CO[C@H]1C[C@H]2C[C@@](C#N)(CCO)CCC[C@@]2([Si](C)(C)C)O1, C16H29NO3Si

50
CO[C@H]1C[C@H]2C[C@@](C#N)(CCO)CCC[C@@]2([Si](C)(C)C)O1
H -3.4118 -2.5225 -0.4151
H 0.2398 -3.0618 -2.4424
H -0.9643 0.7524 -1.6543
H 1.6101 4.6764 0.0691
C 1.3322 1.7677 0.4060
H -1.9845 -1.5840 3.5537
H 0.1330 -0.4674 -4.8157
H -2.4306 0.2371 -0.8611
C 2.3843 4.1419 0.6164
C 0.3288 -2.0705 -1.9879
H 2.6132 0.2741 -0.4182
C 0.8227 -0.7882 -0.0344
O -0.9040 -1.7913 -1.3870
H -2.1119 2.2636 0.1961
C 1.4046 1.3877 1.8273
N 1.4950 1.0472 2.9300
C -1.2472 1.6079 0.3089
H 2.3507 -1.8098 -1.2527
C -0.7935 -3.4366 1.3858
H -1.2426 -0.8648 -3.7570
H 3.4261 2.2617 0.4917
H -0.6525 -0.5344 3.0753
O 2.0068 4.2304 1.9776
H 1.0501 -0.9672 1.0195
C -0.7147 -0.8586 -0.2635
H -3.9476 -1.1189 0.5151
H -0.2905 -2.1654 -4.5048
C -0.0034 2.4655 0.1227
C 2.5128 2.7169 0.0997
H -1.2804 1.2400 1.3360
Si -1.6356 -1.7851 1.1395
H 1.3227 -2.8906 -0.2977
C -1.3750 0.4521 -0.6855
H 0.2212 -3.3263 1.7722
H -1.3564 -4.0219 2.1155
C 1.3433 -1.9680 -0.8739
H 2.6265 2.7611 -0.9868
H 2.5856 3.6761 2.5066
H -2.3219 -0.0388 2.7870
H -0.7530 -4.0072 0.4580
C -3.3932 -2.0570 0.5703
H 1.3103 0.7474 -1.4846
C 1.5437 0.4985 -0.4487
H 3.3280 4.6649 0.4354
C -1.6412 -0.8905 2.7825
O 0.6646 -1.1335 -2.9831
H 0.0375 2.8230 -0.9111
H -0.0748 3.3391 0.7706
C -0.2417 -1.1626 -4.0705
H -3.9214 -2.7095 1.2677

Harmonic vibrations (cm^-1): 38, 50, 61, 83, 88, 94, 114, 123, 129, 149, 156, 174, 182, 186, 195, 197, 209, 218, 222, 227, 233, 250, 264, 284, 293, 303, 320, 328, 376, 400, 406, 420, 452, 498, 515, 544, 566, 591, 641, 643, 684, 693, 697, 701, 724, 765, 768, 784, 808, 852, 860, 864, 866, 870, 880, 896, 912, 946, 950, 973, 990, 1006, 1028, 1041, 1060, 1073, 1084, 1104, 1120, 1133, 1138, 1144, 1172, 1186, 1191, 1206, 1211, 1242, 1252, 1266, 1271, 1281, 1285, 1289, 1295, 1299, 1342, 1344, 1362, 1366, 1372, 1379, 1389, 1397, 1399, 1409, 1415, 1435, 1459, 1463, 1465, 1470, 1474, 1476, 1478, 1481, 1485, 1491, 1494, 1497, 1499, 1514, 1522, 1529, 2275, 3011, 3017, 3021, 3021, 3024, 3025, 3027, 3028, 3031, 3032, 3040, 3046, 3070, 3071, 3083, 3085, 3091, 3096, 3098, 3101, 3103, 3105, 3106, 3118, 3119, 3121, 3136, 3144, 3826
Zero-point energy: 11.813 eV
Entropy at 298.15 K (vibrations below 60 cm^-1 counted as 60): 676.4 J/(mol K)
Rotational constants (GHz): 0.402, 0.223, 0.178

## C=C/C=C/C=C/C(N)=O, C7H9NO

18
C=C/C=C/C=C/C(N)=O
H -3.6922 -0.3928 -2.5412
C -3.8124 -0.9877 -1.6456
H 4.6373 1.4787 1.5695
H 1.5279 -0.3109 1.7654
C 1.6176 0.2977 0.8729
H 0.7713 0.9709 -0.9022
N 3.7992 0.9317 1.6343
O 3.0463 1.7849 -0.3164
C -2.8475 -1.0383 -0.7176
H -2.9890 -1.6416 0.1721
H -0.7593 -0.9892 0.9820
C 2.8609 1.0771 0.6570
H -1.4508 0.2935 -1.7116
C -1.5960 -0.3198 -0.8280
C 0.6237 0.3473 -0.0271
H 3.6163 0.4100 2.4686
H -4.7349 -1.5360 -1.5302
C -0.6185 -0.3753 0.0982

Harmonic vibrations (cm^-1): 47, 69, 78, 113, 145, 205, 236, 299, 321, 379, 517, 531, 558, 651, 654, 732, 848, 897, 919, 928, 961, 967, 1009, 1041, 1082, 1156, 1190, 1233, 1295, 1315, 1322, 1328, 1390, 1460, 1625, 1632, 1678, 1682, 1756, 3145, 3148, 3151, 3159, 3161, 3168, 3247, 3614, 3755
Zero-point energy: 3.955 eV
Entropy at 298.15 K (vibrations below 60 cm^-1 counted as 60): 419.0 J/(mol K)
Rotational constants (GHz): 8.146, 0.491, 0.463